Conformers (calculated, gas phase, atoms numbered as in the SMILES, hydrogens last, ±0.1 kcal/mol)

O=C(N[C@]12NCC[C@@H]1CCCS2)c1cccnn1

conformer	shape	relative energy (kcal/mol)
1	O1-C2-N3-C4 8°; C2-N3-C4-N5 -49°; O1-C2-C13-C14 3°; N3 on C4 axial; N5 on C4 equatorial; C7 on C8 equatorial; hydrogen bond N5-H···O1 2.16 Å	0.00
2	O1-C2-N3-C4 7°; C2-N3-C4-N5 -55°; O1-C2-C13-C14 2°; hydrogen bond N5-H···O1 2.21 Å	4.39
3	O1-C2-N3-C4 -9°; C2-N3-C4-N5 -175°; O1-C2-C13-C14 -1°; N3 on C4 axial; N5 on C4 equatorial; C7 on C8 equatorial; hydrogen bond N3-H···N18 2.13 Å	5.46
4	O1-C2-N3-C4 7°; C2-N3-C4-N5 90°; O1-C2-C13-C14 -2°; N3 on C4 axial; N5 on C4 equatorial; C7 on C8 equatorial; hydrogen bond N3-H···N18 2.11 Å	5.72
5	O1-C2-N3-C4 -4°; C2-N3-C4-N5 -170°; O1-C2-C13-C14 1°; N3 on C4 axial; N5 on C4 equatorial; C7 on C8 equatorial; hydrogen bond N3-H···N18 2.08 Å	6.85

O=C(N[C@]12NCCC[C@H]1SCc1[nH]ncc12)[C@@H]1CCCN1

conformer	shape	relative energy (kcal/mol)
1	O1-C2-N3-C4 7°; C2-N3-C4-N5 -57°; O1-C2-C17-C18 92°; N3 on C4 equatorial; C16 on C4 axial; S10 on C9 equatorial; hydrogen bond N5-H···O1 2.10 Å; hydrogen bond N21-H···O1 2.15 Å	0.00
2	O1-C2-N3-C4 -2°; C2-N3-C4-N5 -48°; O1-C2-C17-C18 -56°; N3 on C4 axial; C16 on C4 equatorial; S10 on C9 axial; hydrogen bond N3-H···N21 2.08 Å; hydrogen bond N5-H···O1 2.26 Å	1.40
3	O1-C2-N3-C4 3°; C2-N3-C4-N5 -49°; O1-C2-C17-C18 -46°; N3 on C4 axial; C16 on C4 equatorial; S10 on C9 axial; hydrogen bond N3-H···N21 2.08 Å; hydrogen bond N5-H···O1 2.25 Å	1.41
4	O1-C2-N3-C4 -1°; C2-N3-C4-N5 -48°; O1-C2-C17-C18 -53°; N3 on C4 axial; C16 on C4 equatorial; S10 on C9 axial; hydrogen bond N3-H···N21 2.09 Å; hydrogen bond N5-H···O1 2.24 Å	1.41
5	O1-C2-N3-C4 -1°; C2-N3-C4-N5 176°; O1-C2-C17-C18 -62°; N3 on C4 axial; C16 on C4 equatorial; S10 on C9 axial; hydrogen bond N3-H···N21 2.07 Å	3.53

O=C(N[C@]12NCCC[C@@H]1SCc1[nH]ncc12)[C@H]1CCCN1

conformer	shape	relative energy (kcal/mol)
1	O1-C2-N3-C4 8°; C2-N3-C4-N5 -52°; O1-C2-C17-C18 69°; N3 on C4 axial; C16 on C4 equatorial; S10 on C9 equatorial; hydrogen bond N3-H···N21 2.12 Å; hydrogen bond N5-H···O1 2.21 Å	0.00
2	O1-C2-N3-C4 8°; C2-N3-C4-N5 -52°; O1-C2-C17-C18 62°; N3 on C4 axial; C16 on C4 equatorial; S10 on C9 equatorial; hydrogen bond N3-H···N21 2.14 Å; hydrogen bond N5-H···O1 2.21 Å	0.40
3	O1-C2-N3-C4 7°; C2-N3-C4-N5 -52°; O1-C2-C17-C18 51°; N3 on C4 axial; C16 on C4 equatorial; S10 on C9 equatorial; hydrogen bond N3-H···N21 2.13 Å; hydrogen bond N5-H···O1 2.23 Å	0.43
4	O1-C2-N3-C4 17°; C2-N3-C4-N5 -58°; O1-C2-C17-C18 -96°; N3 on C4 axial; C16 on C4 equatorial; S10 on C9 equatorial; hydrogen bond N5-H···O1 2.23 Å; hydrogen bond N21-H···O1 2.13 Å	1.92
5	O1-C2-N3-C4 17°; C2-N3-C4-N5 -58°; O1-C2-C17-C18 -105°; N3 on C4 axial; C16 on C4 equatorial; S10 on C9 equatorial; hydrogen bond N5-H···O1 2.22 Å	2.27

O=C(N[C@]12NCN[C@H]1CC[C@H]1SCC[C@@H]12)n1cnc2ccccc21

conformer	shape	relative energy (kcal/mol)
1	O1-C2-N3-C4 1°; C2-N3-C4-N5 161°; O1-C2-N16-C17 -21°	0.00
2	O1-C2-N3-C4 1°; C2-N3-C4-N5 54°; O1-C2-N16-C17 165°; N3 on C4 axial; N5 on C4 equatorial; N7 on C8 axial; S12 on C11 equatorial; C14 on C15 equatorial; hydrogen bond N5-H···O1 2.21 Å	0.14
3	O1-C2-N3-C4 -3°; C2-N3-C4-N5 -43°; O1-C2-N16-C17 22°; hydrogen bond N5-H···O1 2.13 Å	0.46
4	O1-C2-N3-C4 -9°; C2-N3-C4-N5 152°; O1-C2-N16-C17 -20°; N3 on C4 axial; N5 on C4 equatorial; N7 on C8 axial; S12 on C11 equatorial; C14 on C15 equatorial	1.66

O=C(N[C@]12NCN[C@H]1CC[C@@H]1SCC[C@@H]12)n1cnc2ccccc21

conformer	shape	relative energy (kcal/mol)
1	O1-C2-N3-C4 -9°; C2-N3-C4-N5 -59°; O1-C2-N16-C17 -165°; N3 on C4 equatorial; N5 on C4 axial; N7 on C8 equatorial; S12 on C11 equatorial; C14 on C15 axial	0.00
2	O1-C2-N3-C4 6°; C2-N3-C4-N5 -56°; O1-C2-N16-C17 -20°; N3 on C4 equatorial; N5 on C4 axial; N7 on C8 equatorial; S12 on C11 equatorial; C14 on C15 axial; hydrogen bond N5-H···O1 2.21 Å	0.91
3	O1-C2-N3-C4 1°; C2-N3-C4-N5 -56°; O1-C2-N16-C17 23°; hydrogen bond N5-H···O1 2.26 Å	1.21
4	O1-C2-N3-C4 4°; C2-N3-C4-N5 -57°; O1-C2-N16-C17 -22°; hydrogen bond N5-H···O1 2.24 Å	2.95

O=C(N[C@]12NCN[C@@H]1CC[C@H]1SCC[C@H]12)n1cnc2ccccc21

conformer	shape	relative energy (kcal/mol)
1	O1-C2-N3-C4 -8°; C2-N3-C4-N5 -56°; O1-C2-N16-C17 18°; N3 on C4 axial; N5 on C4 equatorial; N7 on C8 equatorial; S12 on C11 equatorial; C14 on C15 axial; hydrogen bond N5-H···O1 2.29 Å	0.00
2	O1-C2-N3-C4 -8°; C2-N3-C4-N5 -57°; O1-C2-N16-C17 -168°; N3 on C4 axial; N5 on C4 equatorial; N7 on C8 equatorial; S12 on C11 equatorial; C14 on C15 axial	0.59
3	O1-C2-N3-C4 6°; C2-N3-C4-N5 -56°; O1-C2-N16-C17 -20°; N3 on C4 axial; N5 on C4 equatorial; N7 on C8 equatorial; S12 on C11 equatorial; C14 on C15 axial; hydrogen bond N5-H···O1 2.17 Å	1.75
4	O1-C2-N3-C4 0°; C2-N3-C4-N5 -53°; O1-C2-N16-C17 22°; N3 on C4 axial; N5 on C4 equatorial; N7 on C8 equatorial; S12 on C11 equatorial; C14 on C15 axial; hydrogen bond N5-H···O1 2.21 Å	1.95
5	O1-C2-N3-C4 -8°; C2-N3-C4-N5 -58°; O1-C2-N16-C17 17°	2.90